Conformers, computed (gas phase, atoms numbered as in the SMILES, hydrogens last, ±0.004 eV)

**NCc1cccc(C(=O)NCC(=O)O)c1**

conformer  shape                                                                                                                           energy above the lowest (eV)
1          H16-N1-C2-C3 67°; N1-C2-C3-C4 42°; C6-C7-C8-O9 158°; C7-C8-N10-C11 176°; C8-N10-C11-C12 77°; hydrogen bond O14-H···O9 1.75 Å    0.000
2          H16-N1-C2-C3 -57°; N1-C2-C3-C4 90°; C6-C7-C8-O9 19°; C7-C8-N10-C11 178°; C8-N10-C11-C12 -173°                                   0.001
3          H16-N1-C2-C3 -67°; N1-C2-C3-C4 149°; C6-C7-C8-O9 -160°; C7-C8-N10-C11 177°; C8-N10-C11-C12 -173°                                0.012
4          H16-N1-C2-C3 67°; N1-C2-C3-C4 -140°; C6-C7-C8-O9 -19°; C7-C8-N10-C11 -171°; C8-N10-C11-C12 80°                                  0.014
5          H16-N1-C2-C3 -68°; N1-C2-C3-C4 137°; C6-C7-C8-O9 156°; C7-C8-N10-C11 174°; C8-N10-C11-C12 77°; hydrogen bond O14-H···O9 1.75 Å  0.025

**NN[C@@H]1OCSCC[C@@]1(N)Br**

conformer  shape                                                    energy above the lowest (eV)
1          H12-N1-N2-C3 77°; N1-N2-C3-O4 -66°; C8-C9-N10-H22 -172°  0.000
2          H12-N1-N2-C3 83°; N1-N2-C3-O4 -70°; C8-C9-N10-H22 52°    0.091
3          H12-N1-N2-C3 -81°; N1-N2-C3-O4 56°; C8-C9-N10-H22 -175°  0.093
4          H12-N1-N2-C3 -158°; N1-N2-C3-O4 -71°; C8-C9-N10-H22 47°  0.106
5          H12-N1-N2-C3 33°; N1-N2-C3-O4 -57°; C8-C9-N10-H22 -73°   0.183

**NC[C@@H](S)CC1CC1**

conformer  shape                                                                                       energy above the lowest (eV)
1          H9-N1-C2-C3 -179°; N1-C2-C3-S4 -64°; C2-C3-S4-H14 -61°; C2-C3-C5-C6 63°; C3-C5-C6-C7 -159°  0.000
2          H9-N1-C2-C3 -169°; N1-C2-C3-S4 62°; C2-C3-S4-H14 -41°; C2-C3-C5-C6 175°; C3-C5-C6-C7 -152°  0.000
3          H9-N1-C2-C3 -79°; N1-C2-C3-S4 -65°; C2-C3-S4-H14 47°; C2-C3-C5-C6 169°; C3-C5-C6-C7 -82°    0.007
4          H9-N1-C2-C3 -77°; N1-C2-C3-S4 58°; C2-C3-S4-H14 -71°; C2-C3-C5-C6 61°; C3-C5-C6-C7 148°     0.013
5          H9-N1-C2-C3 -78°; N1-C2-C3-S4 -67°; C2-C3-S4-H14 48°; C2-C3-C5-C6 58°; C3-C5-C6-C7 78°      0.014

**CP(C)c1ccccc1C(=O)O**

conformer  shape                                                        energy above the lowest (eV)
1          C1-P2-C4-C5 2°; C8-C9-C10-O11 -165°; C9-C10-O12-H23 -179°    0.000
2          C1-P2-C4-C5 -90°; C8-C9-C10-O11 -33°; C9-C10-O12-H23 177°    0.080
3          C1-P2-C4-C5 111°; C8-C9-C10-O11 -138°; C9-C10-O12-H23 -176°  0.149

**CCc1ccc([C@@H]2CO2)o1**

conformer  shape                               energy above the lowest (eV)
1          C1-C2-C3-C4 1°; C5-C6-C7-C8 60°     0.000
2          C1-C2-C3-C4 117°; C5-C6-C7-C8 61°   0.002
3          C1-C2-C3-C4 -116°; C5-C6-C7-C8 61°  0.002
4          C1-C2-C3-C4 118°; C5-C6-C7-C8 -15°  0.011

**O=C(O)Sc1cc([N+](=O)[O-])cc(C(F)(F)F)n1**

conformer  shape                                                                                                                           energy above the lowest (eV)
1          O1-C2-O3-H18 -180°; O1-C2-S4-C5 179°; C2-S4-C5-C6 -179°; C6-C7-N8-O9 1°; C11-C12-C13-F14 177°; hydrogen bond O3-H···N17 1.69 Å  0.000
2          O1-C2-O3-H18 -1°; O1-C2-S4-C5 -1°; C2-S4-C5-C6 -32°; C6-C7-N8-O9 178°; C11-C12-C13-F14 7°                                       0.066
3          O1-C2-O3-H18 1°; O1-C2-S4-C5 2°; C2-S4-C5-C6 16°; C6-C7-N8-O9 -179°; C11-C12-C13-F14 1°                                         0.066
4          O1-C2-O3-H18 3°; O1-C2-S4-C5 -173°; C2-S4-C5-C6 -116°; C6-C7-N8-O9 -1°; C11-C12-C13-F14 -2°                                     0.188
5          O1-C2-O3-H18 1°; O1-C2-S4-C5 -178°; C2-S4-C5-C6 -83°; C6-C7-N8-O9 178°; C11-C12-C13-F14 119°                                    0.192